# Conformers (calculated, gas phase, atoms numbered as in the SMILES, hydrogens last, ±0.1 kcal/mol)

## C/N=C(/C#N)CC=O

conformer	shape	ΔE (kcal/mol)
1	N2-C3-C6-C7 80°; C3-C6-C7-O8 -117°	0.00
2	N2-C3-C6-C7 91°; C3-C6-C7-O8 132°	1.52

## C/N=C(\C#N)CC=O

conformer	shape	ΔE (kcal/mol)
1	N2-C3-C6-C7 110°; C3-C6-C7-O8 -4°	0.00
2	N2-C3-C6-C7 94°; C3-C6-C7-O8 134°	0.96
3	N2-C3-C6-C7 116°; C3-C6-C7-O8 -135°	1.09

## C/N=C(/C#N)CCC(=O)O

conformer	shape	ΔE (kcal/mol)
1	N2-C3-C6-C7 124°; C3-C6-C7-C8 -69°; C6-C7-C8-O9 -8°; C7-C8-O10-H18 180°	0.00
2	N2-C3-C6-C7 112°; C3-C6-C7-C8 177°; C6-C7-C8-O9 -2°; C7-C8-O10-H18 179°	1.37

## C/N=C(/C#N)CCF

conformer	shape	ΔE (kcal/mol)
1	N2-C3-C6-C7 104°; C3-C6-C7-F8 -64°	0.00
2	N2-C3-C6-C7 91°; C3-C6-C7-F8 179°	0.90
3	N2-C3-C6-C7 90°; C3-C6-C7-F8 63°	2.15

## C/N=C(\C#N)CCF

conformer	shape	ΔE (kcal/mol)
1	N2-C3-C6-C7 122°; C3-C6-C7-F8 -62°	0.00
2	N2-C3-C6-C7 110°; C3-C6-C7-F8 175°	0.67
3	N2-C3-C6-C7 83°; C3-C6-C7-F8 62°	0.80

## C/N=C(\C#N)COC(F)(F)F

conformer	shape	ΔE (kcal/mol)
1	N2-C3-C6-O7 139°; C3-C6-O7-C8 -82°; C6-O7-C8-F9 -62°	0.00
2	N2-C3-C6-O7 127°; C3-C6-O7-C8 173°; C6-O7-C8-F9 -61°	0.01
3	N2-C3-C6-O7 -1°; C3-C6-O7-C8 98°; C6-O7-C8-F9 -51°	1.28